Geometry (computed, gas phase, Å, at the energy minimum)

**NC[C@H]1COCN[C@H]1F, C5H11FN2O**

Rotational constants (GHz): 2.805, 1.292, 1.031

20
C5H11FN2O
H -1.430 -0.319 1.283
H -0.394 -0.050 -2.832
N -0.515 0.897 -2.495
C -0.046 0.591 -0.103
C 0.922 -1.093 1.931
F -0.095 -1.681 -0.767
H 2.462 -0.588 0.690
H -1.913 0.139 -1.058
C 0.783 -0.648 -0.426
H 1.418 -0.471 -1.292
O 0.329 0.151 2.253
H 1.636 -1.314 2.718
C -0.659 0.461 1.284
C -1.107 0.872 -1.157
N 1.598 -1.109 0.659
H -1.144 1.348 -3.144
H 0.663 1.423 -0.089
H -1.119 1.399 1.591
H 0.147 -1.863 1.910
H -1.536 1.855 -0.959

**NC[C@H]1COCN[C@@H]1F, C5H11FN2O**

Rotational constants (GHz): 2.387, 1.351, 1.108

20
C5H11FN2O
C -0.527 -0.617 -0.135
C -0.726 0.674 -0.917
H 2.256 1.913 -0.622
O 0.262 1.634 -0.559
H 1.145 -1.962 0.252
H -1.694 1.120 -0.700
H -1.214 -1.369 -0.524
H 2.774 -0.367 -0.271
H 1.573 0.975 -1.981
C 0.894 -1.105 -0.371
F 0.966 -1.580 -1.705
N -2.179 -0.031 1.583
H -0.644 -1.403 1.849
N 1.821 -0.061 -0.141
C 1.532 1.151 -0.897
C -0.792 -0.441 1.356
H -0.670 0.474 -1.991
H -2.272 0.969 1.467
H -0.060 0.255 1.771
H -2.445 -0.227 2.538

**NC[C@H]1CS[C@H](O)O[C@@H]1F, C5H10FNO2S**

Rotational constants (GHz): 1.993, 0.851, 0.700

20
C5H10FNO2S
O -2.436 -1.552 -1.931
C -2.087 -0.390 -1.272
H 3.421 1.151 0.475
H 1.217 1.806 0.081
H 1.311 1.424 1.795
H -1.889 -2.262 -1.578
H -1.194 1.475 0.694
H -2.734 0.390 -1.659
O -0.778 0.048 -1.566
S -2.369 -0.604 0.525
H 1.180 -0.232 -1.374
C 0.321 -0.067 0.613
H -1.079 0.503 2.160
H 0.583 -0.946 1.206
C -1.026 0.467 1.074
N 2.714 0.430 0.503
F 0.188 -1.901 -0.912
C 0.271 -0.513 -0.851
H 2.984 -0.222 1.228
C 1.401 0.996 0.790

**NC[C@H]1CS[C@@H](O)O[C@H]1F, C5H10FNO2S**

Rotational constants (GHz): 1.832, 0.894, 0.700

20
C5H10FNO2S
C 0.268 -0.476 -0.228
C 1.334 -0.154 -1.271
H 0.206 -1.562 -0.106
H 1.552 -0.216 1.475
F -1.034 1.357 -0.932
H -1.345 -0.474 -1.679
C -1.095 -0.032 -0.718
H -2.947 -0.335 1.944
H 0.648 1.230 1.042
H -1.818 1.985 0.888
O -2.158 -0.321 0.111
C -2.128 0.170 1.442
H 2.564 -1.765 -1.002
C 0.591 0.144 1.119
S -0.635 -0.340 2.351
O -2.406 1.526 1.495
H 3.351 -0.427 -1.472
H 1.473 0.926 -1.318
H 0.976 -0.475 -2.257
N 2.602 -0.761 -0.883

**NC[C@H]1CS[C@@H](O)O[C@@H]1F, C5H10FNO2S**

Rotational constants (GHz): 1.559, 0.945, 0.752

20
C5H10FNO2S
O -1.171 0.262 -1.400
H 1.698 1.502 -0.539
S -1.673 -0.285 1.185
C -2.156 -0.332 -0.568
H -0.203 -2.126 0.740
H -2.329 -1.358 -0.882
C 0.787 -0.390 -0.086
H 1.684 -0.996 -0.246
H -3.176 1.270 -0.463
C -0.055 -1.075 0.980
C 0.067 -0.359 -1.422
H 0.443 -0.998 1.944
H 3.003 0.607 1.247
C 1.223 1.014 0.320
H 0.340 1.597 0.578
H 2.206 1.859 1.903
H 0.643 0.170 -2.179
O -3.327 0.363 -0.746
N 2.082 0.942 1.498
F -0.086 -1.666 -1.864

**NC[C@H]1CS[C@H]2[C@H](CCS[C@H]2B(O)O)C1, C9H18BNO2S2**

Rotational constants (GHz): 0.830, 0.316, 0.263

33
C9H18BNO2S2
C 0.779 0.018 0.710
H -1.364 1.717 -1.418
H 0.871 -1.287 -1.837
H 4.006 -0.818 3.800
S 0.170 -1.677 0.423
C -1.413 -0.366 -3.163
H -2.126 0.438 -3.348
H -0.766 2.188 2.828
C 1.264 0.192 2.152
H 1.642 0.146 0.046
H 2.214 -2.161 1.334
H -2.227 1.753 0.868
H 0.284 1.225 -1.757
O 3.290 -0.214 3.590
H -2.029 -0.653 -1.152
C -1.525 0.982 1.199
C -1.209 1.202 2.672
S -0.082 -0.041 3.345
H -0.444 -2.466 -1.708
O 2.855 -1.877 2.001
C -1.098 -0.398 -1.667
H 0.339 -0.931 -4.071
N -0.219 -0.095 -3.967
H -2.112 1.140 3.277
H 1.587 1.234 2.255
C -0.281 1.051 0.314
H -2.016 0.016 1.081
H 0.183 2.032 0.482
B 2.511 -0.701 2.586
H -1.908 -1.305 -3.437
C -0.607 0.965 -1.180
C -0.087 -1.497 -1.357
H -0.483 0.188 -4.900